Conformers (computed, gas phase, atoms numbered as in the SMILES, hydrogens last, ±0.1 kcal/mol)

O=C(O[C@H]1Cc2ccccc2CCO1)[C@@H]1CC[C@H]2COCC[C@H]2C1:

conformer,shape,energy above the lowest (kcal/mol)
1,O1-C2-O3-C4 -6°; C2-O3-C4-C5 159°; O1-C2-C15-C16 94°; C2 on C15 equatorial; C19 on C18 equatorial; C22 on C23 axial; C17 on C18 axial; C24 on C23 equatorial,0.00
2,O1-C2-O3-C4 -3°; C2-O3-C4-C5 156°; O1-C2-C15-C16 12°; C2 on C15 equatorial; C19 on C18 equatorial; C22 on C23 axial; C17 on C18 axial; C24 on C23 equatorial,0.22
3,O1-C2-O3-C4 3°; C2-O3-C4-C5 -58°; O1-C2-C15-C16 -127°; C2 on C15 equatorial; C19 on C18 equatorial; C22 on C23 axial; C17 on C18 axial; C24 on C23 equatorial,4.10
4,O1-C2-O3-C4 4°; C2-O3-C4-C5 -59°; O1-C2-C15-C16 -153°; C2 on C15 equatorial; C19 on C18 equatorial; C22 on C23 axial; C17 on C18 axial; C24 on C23 equatorial,4.38

O=C(O[C@H]1Cc2ccccc2N1)[C@H]1CC[C@@H]2c3cnccc3[C@H]12:

conformer,shape,energy above the lowest (kcal/mol)
1,O1-C2-O3-C4 2°; C2-O3-C4-C5 80°; O1-C2-C13-C14 -94°,0.00
2,O1-C2-O3-C4 1°; C2-O3-C4-C5 176°; O1-C2-C13-C14 -97°,0.23
3,O1-C2-O3-C4 -2°; C2-O3-C4-C5 177°; O1-C2-C13-C14 -8°,0.36
4,O1-C2-O3-C4 -2°; C2-O3-C4-C5 177°; O1-C2-C13-C14 -12°,0.38
5,O1-C2-O3-C4 5°; C2-O3-C4-C5 79°; O1-C2-C13-C14 138°,1.25

O=C(O[C@H]1Cc2cnoc2C1)[C@H]1CC[C@@H]1Cc1nncc(F)c1O:

conformer,shape,energy above the lowest (kcal/mol)
1,O1-C2-O3-C4 -5°; C2-O3-C4-C5 173°; O1-C2-C12-C13 13°; C14-C15-C16-C17 78°; C15-C16-C17-N18 -95°,0.00
2,O1-C2-O3-C4 -7°; C2-O3-C4-C5 175°; O1-C2-C12-C13 -73°; C14-C15-C16-C17 171°; C15-C16-C17-N18 -89°,1.31
3,O1-C2-O3-C4 2°; C2-O3-C4-C5 169°; O1-C2-C12-C13 -34°; C14-C15-C16-C17 -173°; C15-C16-C17-N18 -15°,2.03
4,O1-C2-O3-C4 3°; C2-O3-C4-C5 164°; O1-C2-C12-C13 139°; C14-C15-C16-C17 -167°; C15-C16-C17-N18 -78°,2.07

O=C(O[C@H]1Cc2ncccc2[C@H](NO)N1)C1CCCC1:

conformer,shape,energy above the lowest (kcal/mol)
1,O1-C2-O3-C4 2°; C2-O3-C4-C5 170°; C11-C12-N13-O14 -67°; C12-N13-O14-H29 119°; O1-C2-C16-C17 -101°,0.00
2,O1-C2-O3-C4 -2°; C2-O3-C4-C5 175°; C11-C12-N13-O14 167°; C12-N13-O14-H29 104°; O1-C2-C16-C17 -19°; hydrogen bond N15-H···O1 2.29 Å,0.09
3,O1-C2-O3-C4 4°; C2-O3-C4-C5 79°; C11-C12-N13-O14 69°; C12-N13-O14-H29 124°; O1-C2-C16-C17 -105°,0.44
4,O1-C2-O3-C4 2°; C2-O3-C4-C5 172°; C11-C12-N13-O14 167°; C12-N13-O14-H29 104°; O1-C2-C16-C17 48°,0.66
5,O1-C2-O3-C4 -1°; C2-O3-C4-C5 168°; C11-C12-N13-O14 -178°; C12-N13-O14-H29 -123°; O1-C2-C16-C17 -25°,1.02

O=C(O[C@H]1Cc2ncccc2[C@@H](NO)N1)C1CCCC1:

conformer,shape,energy above the lowest (kcal/mol)
1,O1-C2-O3-C4 2°; C2-O3-C4-C5 82°; C11-C12-N13-O14 -179°; C12-N13-O14-H29 125°; O1-C2-C16-C17 136°,0.00
2,O1-C2-O3-C4 1°; C2-O3-C4-C5 85°; C11-C12-N13-O14 71°; C12-N13-O14-H29 -116°; O1-C2-C16-C17 -74°,0.10
3,O1-C2-O3-C4 0°; C2-O3-C4-C5 82°; C11-C12-N13-O14 -180°; C12-N13-O14-H29 124°; O1-C2-C16-C17 129°,0.32
4,O1-C2-O3-C4 -2°; C2-O3-C4-C5 79°; C11-C12-N13-O14 -180°; C12-N13-O14-H29 125°; O1-C2-C16-C17 108°,0.45

O=C(O[C@H]1Cc2ncncc21)[C@@]1(O)COCCC[C@H]1C(F)(F)F:

conformer,shape,energy above the lowest (kcal/mol)
1,O1-C2-O3-C4 0°; C2-O3-C4-C5 -169°; O1-C2-C12-O13 -160°; C2-C12-O13-H29 -57°; C18-C19-C20-F21 178°,0.00
2,O1-C2-O3-C4 -5°; C2-O3-C4-C5 78°; O1-C2-C12-O13 -159°; C2-C12-O13-H29 -55°; C18-C19-C20-F21 179°,0.85
3,O1-C2-O3-C4 2°; C2-O3-C4-C5 -168°; O1-C2-C12-O13 -2°; C2-C12-O13-H29 -4°; C18-C19-C20-F21 56°; hydrogen bond O13-H···O1 2.00 Å,0.87
4,O1-C2-O3-C4 6°; C2-O3-C4-C5 125°; O1-C2-C12-O13 8°; C2-C12-O13-H29 -17°; C18-C19-C20-F21 178°; hydrogen bond O13-H···O1 2.07 Å,1.29